## Calculated conformers (isolated molecules, atoms numbered as in the SMILES, hydrogens last, ±0.1 kcal/mol)

### CC(=O)NC[P@@](C)[C@@H]1C[C@H]2CC[C@H](Nc3ccccc3)CN[C@H]2O1

conformer,shape,energy above the lowest (kcal/mol)
1,C1-C2-N4-C5 176°; C2-N4-C5-P6 -127°; N4-C5-P6-C7 -169°; C5-P6-C8-C9 -172°; C12-C13-N14-C15 60°; hydrogen bond N4-H···O24 2.13 Å,0.00
2,C1-C2-N4-C5 175°; C2-N4-C5-P6 -108°; N4-C5-P6-C7 74°; C5-P6-C8-C9 74°; C12-C13-N14-C15 60°,1.54
3,C1-C2-N4-C5 174°; C2-N4-C5-P6 -103°; N4-C5-P6-C7 71°; C5-P6-C8-C9 -47°; C12-C13-N14-C15 59°,3.31
4,C1-C2-N4-C5 174°; C2-N4-C5-P6 -101°; N4-C5-P6-C7 74°; C5-P6-C8-C9 -47°; C12-C13-N14-C15 60°,3.32

### CC(=O)NC[P@@](C)N(O)c1ccnnc1C

conformer,shape,energy above the lowest (kcal/mol)
1,C1-C2-N4-C5 -171°; C2-N4-C5-P6 90°; N4-C5-P6-C7 -167°; C5-P6-N8-O9 -55°; P6-N8-O9-H26 84°; hydrogen bond O9-H···O3 1.74 Å,0.00
2,C1-C2-N4-C5 -175°; C2-N4-C5-P6 100°; N4-C5-P6-C7 -32°; C5-P6-N8-O9 -55°; P6-N8-O9-H26 138°; hydrogen bond N4-H···O9 2.28 Å,4.75
3,C1-C2-N4-C5 -179°; C2-N4-C5-P6 -98°; N4-C5-P6-C7 83°; C5-P6-N8-O9 -44°; P6-N8-O9-H26 -121°,5.33
4,C1-C2-N4-C5 179°; C2-N4-C5-P6 -102°; N4-C5-P6-C7 77°; C5-P6-N8-O9 -60°; P6-N8-O9-H26 125°,5.97
5,C1-C2-N4-C5 -177°; C2-N4-C5-P6 72°; N4-C5-P6-C7 160°; C5-P6-N8-O9 94°; P6-N8-O9-H26 -77°; hydrogen bond O9-H···O3 1.79 Å,7.47